## Bonds broken and formed, computed (isolated molecules, 298.15 K, bond dissociation enthalpies in kJ/mol, ±3 kJ/mol)

FC(F)(F)c1cc(Cc2ccccc2)n[nH]1 + bromine, BrBr → FC(F)(F)c1cc(Br)n[nH]1 + BrCc1ccccc1; broken C-C in FC(F)(F)c1cc(Cc2ccccc2)n[nH]1 409.3, Br-Br in bromine, BrBr 192.5; formed C-Br in FC(F)(F)c1cc(Br)n[nH]1 353.9, C-Br in BrCc1ccccc1 244.8; ΔH 601.8 - 598.7 = 3.1 kJ/mol